## Computed acidities (gas phase, 298.15 K, ±2 kJ/mol)

### C#CCNC(=O)C(N)O

| ion formed | atom | deprotonation enthalpy (kJ/mol) |
| --- | --- | --- |
| C#CC[N-]C(=O)C(N)O | N | 1451 |
| C#CCNC(=O)C(N)[O-] | O | 1497 |
| [C-]#CCNC(=O)C(N)O | C | 1540 |
| C#CCNC(=O)C([NH-])O | N | 1561 |
| C#CCNC(=O)[C-](N)O | C | 1566 |

### C#CCNC(=O)C(N)SC

| ion formed | atom | deprotonation enthalpy (kJ/mol) |
| --- | --- | --- |
| C#CC[N-]C(=O)C(N)SC | N | 1454 |
| C#CCNC(=O)[C-](N)SC | C | 1513 |
| [C-]#CCNC(=O)C(N)SC | C | 1543 |

### C#CCNC(=O)C(N)[N+](=O)[O-]

| ion formed | atom | deprotonation enthalpy (kJ/mol) |
| --- | --- | --- |
| C#CCNC(=O)[C-](N)[N+](=O)[O-] | C | 1386 |
| C#CC[N-]C(=O)C(N)[N+](=O)[O-] | N | 1420 |
| [C-]#CCNC(=O)C(N)[N+](=O)[O-] | C | 1528 |

### C#CCNC(=O)C(N)c1ccccc1

| ion formed | atom | deprotonation enthalpy (kJ/mol) |
| --- | --- | --- |
| C#CC[N-]C(=O)C(N)c1ccccc1 | N | 1454 |
| C#CCNC(=O)[C-](N)c1ccccc1 | C | 1495 |
| [C-]#CCNC(=O)C(N)c1ccccc1 | C | 1546 |
| C#CCNC(=O)C([NH-])c1ccccc1 | N | 1555 |

### C#CCNC(=O)CN

| ion formed | atom | deprotonation enthalpy (kJ/mol) |
| --- | --- | --- |
| C#CC[N-]C(=O)CN | N | 1473 |
| [C-]#CCNC(=O)CN | C | 1547 |
| C#CCNC(=O)[CH-]N | C | 1561 |

### C=C(C)C(N)C(=O)NCCC#N

| ion formed | atom | deprotonation enthalpy (kJ/mol) |
| --- | --- | --- |
| C=C(C)C(N)C(=O)[N-]CCC#N | N | 1451 |
| C=C(C)[C-](N)C(=O)NCCC#N | C | 1477 |
| C=C(C)C(N)C(=O)NC[CH-]C#N | C | 1519 |